Vibrations, computed (isolated molecules, harmonic)

CNc1nc(C(Cl)Cl)no1, C4H5Cl2N3O

Harmonic vibrations (cm^-1): 44, 86, 100, 115, 129, 222, 255, 261, 369, 394, 410, 520, 680, 706, 769, 772, 818, 829, 925, 1001, 1052, 1132, 1161, 1190, 1243, 1272, 1308, 1434, 1465, 1498, 1518, 1538, 1600, 1690, 3050, 3131, 3161, 3167, 3661
Zero-point energy: 2.769 eV
Entropy at 298.15 K (vibrations below 60 cm^-1 counted as 60): 423.3 J/(mol K)
Rotational constants (GHz): 1.638, 0.548, 0.539

CO[C@@H](C)Oc1ccc(C)cc1S, C10H14O2S

Harmonic vibrations (cm^-1): 31, 34, 54, 94, 122, 141, 155, 185, 187, 209, 255, 286, 306, 327, 364, 403, 446, 463, 480, 566, 584, 660, 694, 724, 775, 822, 855, 888, 899, 925, 954, 957, 1021, 1028, 1064, 1100, 1116, 1152, 1171, 1185, 1194, 1233, 1246, 1271, 1312, 1320, 1383, 1408, 1418, 1428, 1435, 1475, 1493, 1497, 1500, 1503, 1513, 1523, 1535, 1622, 1651, 2734, 3031, 3038, 3059, 3067, 3102, 3104, 3126, 3145, 3148, 3152, 3165, 3180, 3225
Zero-point energy: 6.008 eV
Entropy at 298.15 K (vibrations below 60 cm^-1 counted as 60): 501.8 J/(mol K)
Rotational constants (GHz): 1.054, 0.459, 0.351

C=C/C=C(/CC)C(=O)C(C)C, C10H16O

Harmonic vibrations (cm^-1): 38, 57, 96, 116, 141, 170, 192, 209, 215, 235, 273, 295, 316, 335, 392, 401, 516, 562, 569, 670, 715, 780, 796, 898, 918, 935, 937, 956, 963, 980, 1027, 1062, 1078, 1103, 1117, 1147, 1164, 1214, 1246, 1285, 1320, 1321, 1353, 1364, 1390, 1408, 1418, 1424, 1461, 1490, 1493, 1495, 1506, 1508, 1512, 1517, 1632, 1682, 1738, 3033, 3035, 3038, 3045, 3046, 3081, 3112, 3113, 3120, 3123, 3124, 3127, 3131, 3145, 3207, 3244
Zero-point energy: 6.439 eV
Entropy at 298.15 K (vibrations below 60 cm^-1 counted as 60): 470.7 J/(mol K)
Rotational constants (GHz): 1.299, 0.774, 0.604